Bond dissociation enthalpies of C=CC(O)C#CC (calculated, isolated molecules, 298.15 K, ±0.4 kcal/mol)

bond: radicals formed | bond dissociation enthalpy (kcal/mol)
- C-C: [CH]=C (vinyl radical) + CC#C[CH]O | 84.9
- C-O: C=C[CH]C#CC + [OH] (hydroxyl radical) | 71.5
- C-C: C=C[CH]O + [C]#CC | 102.8
- C-C: [C]#CC(O)C=C + [CH3] (methyl radical) | 125.8
- C-H: [CH]=CC(O)C#CC + [H] (hydrogen atom) | 111.6
- C-H: C=[C]C(O)C#CC + [H] (hydrogen atom) | 110.1
- C-H: C=C[C](O)C#CC + [H] (hydrogen atom) | 72.1
- O-H: C=CC([O])C#CC + [H] (hydrogen atom) | 107.2
- C-H: [CH2]C#CC(O)C=C + [H] (hydrogen atom) | 91.3